Conformers, computed (isolated molecules, atoms numbered as in the SMILES, hydrogens last, from a machine-learned potential, ±0.004 eV)

CP(C)[C@@H]1C=C1c1ccncc1

conformer: shape, ΔE (eV)
1: C1-P2-C4-C5 163°; C5-C6-C7-C8 177°, 0.000
2: C1-P2-C4-C5 145°; C5-C6-C7-C8 -6°, 0.021

CS(=O)(=O)C1=C[C@@H]1F

1: C1-S2-C5-C6 126°, 0.000
2: C1-S2-C5-C6 -146°, 0.047

CS(=O)(=O)C1=C[C@@H]1c1ccc(Cl)cc1

1: C1-S2-C5-C6 -155°; C6-C7-C8-C9 -49°, 0.000
2: C1-S2-C5-C6 130°; C6-C7-C8-C9 -22°, 0.000
3: C1-S2-C5-C6 -8°; C6-C7-C8-C9 -55°, 0.013

CS(=O)(=O)C1=C[C@@H]1c1ccc(F)cc1

1: C1-S2-C5-C6 -150°; C6-C7-C8-C9 134°, 0.000
2: C1-S2-C5-C6 -143°; C6-C7-C8-C9 -48°, 0.000
3: C1-S2-C5-C6 129°; C6-C7-C8-C9 -22°, 0.005
4: C1-S2-C5-C6 -7°; C6-C7-C8-C9 122°, 0.017

CS(=O)(=O)C1=C[C@@H]1c1cccs1

1: C1-S2-C5-C6 130°; C6-C7-C8-C9 155°, 0.000
2: C1-S2-C5-C6 -148°; C6-C7-C8-C9 -52°, 0.034
3: C1-S2-C5-C6 130°; C6-C7-C8-C9 -17°, 0.036
4: C1-S2-C5-C6 -142°; C6-C7-C8-C9 148°, 0.055

CS(=O)(=O)C1C=C1

1: C1-S2-C5-C6 -84°, 0.000
2: C1-S2-C5-C6 31°, 0.088